# Calculated electron affinities of radicals (gas phase, 298.15 K, ±2 kJ/mol)

radical,anion,electron affinity (kJ/mol)
C=Cc1ncc(C([NH])=O)cn1,C=Cc1ncc(C([NH-])=O)cn1,335.2
C=Cc1ncc(C[NH])cn1,C=Cc1ncc(C[NH-])cn1,139.1